## Electron affinities of radicals (computed, isolated molecules, 298.15 K, from a machine-learned potential, ±1.9 kJ/mol)

radical: anion | electron affinity (kJ/mol)
NCC([O])C[N+](=O)[O-]: NCC([O-])C[N+](=O)[O-] | 280.9
C[N]c1ccc(C)s1: C[N-]c1ccc(C)s1 | 125.9
O=C([N]CF)NCCl: O=C([N-]CF)NCCl | 319.4
CC[N]C(=O)OCCN: CC[N-]C(=O)OCCN | 265.1
CCNC(=O)OCC[NH]: CCNC(=O)OCC[NH-] | 94.3